## Computed vibrations (isolated molecules, harmonic)

### COC(=O)C[C@](N)(C#N)c1ccccc1, C11H12N2O2

Harmonic vibrations (cm^-1): 21, 35, 68, 78, 128, 150, 159, 172, 213, 246, 275, 304, 332, 390, 409, 414, 435, 462, 515, 596, 603, 626, 651, 708, 718, 763, 780, 867, 880, 907, 934, 948, 966, 999, 1012, 1018, 1041, 1052, 1081, 1115, 1149, 1175, 1186, 1204, 1214, 1235, 1244, 1270, 1326, 1344, 1359, 1401, 1453, 1482, 1484, 1498, 1508, 1531, 1632, 1649, 1655, 1790, 2274, 3067, 3070, 3130, 3155, 3182, 3187, 3187, 3197, 3207, 3213, 3494, 3585
Zero-point energy: 135.5 kcal/mol
Entropy at 298.15 K (vibrations below 60 cm^-1 counted as 60): 499.4 J/(mol K)
Rotational constants (GHz): 1.242, 0.331, 0.317

### COC(=O)C[C@](N)(F)C#N, C5H7FN2O2

Harmonic vibrations (cm^-1): 31, 82, 110, 152, 177, 193, 216, 295, 350, 385, 402, 438, 481, 572, 601, 624, 721, 806, 821, 893, 929, 1010, 1047, 1049, 1186, 1211, 1226, 1257, 1328, 1355, 1433, 1462, 1484, 1498, 1508, 1657, 1793, 2302, 3072, 3085, 3149, 3158, 3191, 3517, 3625
Zero-point energy: 79.9 kcal/mol
Entropy at 298.15 K (vibrations below 60 cm^-1 counted as 60): 419.8 J/(mol K)
Rotational constants (GHz): 3.095, 0.724, 0.671

### COC(=O)CC(N)(N)C#N, C5H9N3O2

Harmonic vibrations (cm^-1): 27, 84, 137, 155, 168, 183, 219, 290, 304, 330, 357, 408, 422, 489, 579, 599, 622, 734, 756, 853, 899, 918, 952, 1029, 1038, 1069, 1186, 1196, 1218, 1229, 1261, 1336, 1364, 1403, 1452, 1482, 1498, 1508, 1638, 1646, 1790, 2280, 3062, 3070, 3125, 3155, 3188, 3501, 3505, 3598, 3601
Zero-point energy: 95.7 kcal/mol
Entropy at 298.15 K (vibrations below 60 cm^-1 counted as 60): 425.7 J/(mol K)
Rotational constants (GHz): 2.338, 0.829, 0.770

### CO[C@](N)(C#N)CB(O)O, C4H9BN2O3

Harmonic vibrations (cm^-1): 63, 80, 103, 119, 173, 187, 231, 282, 324, 337, 399, 408, 462, 466, 528, 591, 618, 641, 744, 749, 786, 800, 863, 963, 1012, 1033, 1100, 1121, 1184, 1188, 1216, 1238, 1280, 1354, 1401, 1450, 1464, 1481, 1507, 1520, 1665, 2290, 3028, 3058, 3099, 3128, 3157, 3520, 3620, 3745, 3852
Zero-point energy: 93.8 kcal/mol
Entropy at 298.15 K (vibrations below 60 cm^-1 counted as 60): 431.1 J/(mol K)
Rotational constants (GHz): 2.200, 0.891, 0.742

### CO[C@](N)(C#N)CC#N, C5H7N3O

Harmonic vibrations (cm^-1): 57, 107, 113, 162, 180, 243, 298, 316, 362, 385, 402, 460, 505, 585, 611, 774, 858, 899, 938, 1005, 1054, 1121, 1186, 1202, 1245, 1298, 1312, 1389, 1468, 1487, 1510, 1519, 1675, 2290, 2304, 3025, 3090, 3097, 3143, 3164, 3502, 3594
Zero-point energy: 77.1 kcal/mol
Entropy at 298.15 K (vibrations below 60 cm^-1 counted as 60): 402.7 J/(mol K)
Rotational constants (GHz): 2.598, 1.238, 1.078

### CO[C@](N)(C#N)CC(=O)O, C5H8N2O3

Harmonic vibrations (cm^-1): 35, 90, 105, 120, 161, 231, 237, 293, 339, 384, 412, 456, 471, 531, 594, 634, 646, 684, 782, 824, 892, 909, 1012, 1065, 1120, 1168, 1186, 1217, 1232, 1291, 1300, 1371, 1440, 1461, 1478, 1506, 1519, 1648, 1814, 2288, 3019, 3086, 3089, 3152, 3159, 3515, 3623, 3764
Zero-point energy: 87.7 kcal/mol
Entropy at 298.15 K (vibrations below 60 cm^-1 counted as 60): 421.8 J/(mol K)
Rotational constants (GHz): 2.186, 0.909, 0.812